Conformers, computed (isolated molecules, atoms numbered as in the SMILES, hydrogens last, machine-learned potential, ±0.1 kcal/mol)

COP(=O)(OC)O[C@@H](C)Cc1ccccc1:

conformer: shape | relative energy (kcal/mol)
1: C1-O2-P3-O4 -35°; O2-P3-O5-C6 72°; O2-P3-O7-C8 50°; P3-O7-C8-C9 100°; O7-C8-C10-C11 63° | 0.00
2: C1-O2-P3-O4 -177°; O2-P3-O5-C6 -177°; O2-P3-O7-C8 86°; P3-O7-C8-C9 89°; O7-C8-C10-C11 60° | 0.10
3: C1-O2-P3-O4 44°; O2-P3-O5-C6 -83°; O2-P3-O7-C8 170°; P3-O7-C8-C9 143°; O7-C8-C10-C11 171° | 0.71
4: C1-O2-P3-O4 -44°; O2-P3-O5-C6 -170°; O2-P3-O7-C8 84°; P3-O7-C8-C9 99°; O7-C8-C10-C11 65° | 1.00
5: C1-O2-P3-O4 176°; O2-P3-O5-C6 -88°; O2-P3-O7-C8 171°; P3-O7-C8-C9 143°; O7-C8-C10-C11 170° | 1.49

CSC(C)C:

1: C1-S2-C3-C4 -67° | 0.00
2: C1-S2-C3-C4 -64° | 0.61

CS[C@@H](C)CC(=O)O:

1: C1-S2-C3-C4 167°; S2-C3-C5-C6 170°; C3-C5-C6-O7 -16°; C5-C6-O8-H18 178° | 0.00
2: C1-S2-C3-C4 -72°; S2-C3-C5-C6 49°; C3-C5-C6-O7 -119°; C5-C6-O8-H18 -178° | 0.35
3: C1-S2-C3-C4 79°; S2-C3-C5-C6 73°; C3-C5-C6-O7 33°; C5-C6-O8-H18 -178° | 0.51
4: C1-S2-C3-C4 -63°; S2-C3-C5-C6 163°; C3-C5-C6-O7 -12°; C5-C6-O8-H18 177° | 0.56
5: C1-S2-C3-C4 -65°; S2-C3-C5-C6 58°; C3-C5-C6-O7 56°; C5-C6-O8-H18 179° | 0.69

CS[C@@H](C)CC(C)C:

1: C1-S2-C3-C4 65°; S2-C3-C5-C6 59°; C3-C5-C6-C7 179° | 0.00
2: C1-S2-C3-C4 -72°; S2-C3-C5-C6 52°; C3-C5-C6-C7 58° | 0.10
3: C1-S2-C3-C4 70°; S2-C3-C5-C6 179°; C3-C5-C6-C7 -57° | 0.40
4: C1-S2-C3-C4 167°; S2-C3-C5-C6 178°; C3-C5-C6-C7 -59° | 0.52
5: C1-S2-C3-C4 -61°; S2-C3-C5-C6 174°; C3-C5-C6-C7 179° | 0.95

CS[C@@H](C)CCO:

1: C1-S2-C3-C4 -65°; S2-C3-C5-C6 57°; C3-C5-C6-O7 -79°; C5-C6-O7-H19 63° | 0.00
2: C1-S2-C3-C4 74°; S2-C3-C5-C6 67°; C3-C5-C6-O7 -79°; C5-C6-O7-H19 59° | 0.74
3: C1-S2-C3-C4 140°; S2-C3-C5-C6 60°; C3-C5-C6-O7 60°; C5-C6-O7-H19 174° | 1.64
4: C1-S2-C3-C4 77°; S2-C3-C5-C6 73°; C3-C5-C6-O7 61°; C5-C6-O7-H19 68° | 1.69
5: C1-S2-C3-C4 72°; S2-C3-C5-C6 -180°; C3-C5-C6-O7 -56°; C5-C6-O7-H19 -178° | 1.77

CS[C@@H](C)CF:

1: C1-S2-C3-C4 162°; S2-C3-C5-F6 175° | 0.00
2: C1-S2-C3-C4 163°; S2-C3-C5-F6 64° | 0.66
3: C1-S2-C3-C4 -51°; S2-C3-C5-F6 177° | 0.68
4: C1-S2-C3-C4 -53°; S2-C3-C5-F6 -70° | 1.23
5: C1-S2-C3-C4 172°; S2-C3-C5-F6 -65° | 1.83